# Conformers (computed, gas phase, atoms numbered as in the SMILES, hydrogens last, from a machine-learned potential, ±0.004 eV)

## CC(=O)C[C@@H](O)/C=C\C(=O)CCl

conformer,shape,energy above the lowest (eV)
1,C1-C2-C4-C5 166°; C2-C4-C5-O6 64°; C4-C5-O6-H19 -62°; C4-C5-C7-C8 79°; C7-C8-C9-O10 -10°; hydrogen bond O6-H···O3 2.05 Å,0.000
2,C1-C2-C4-C5 170°; C2-C4-C5-O6 63°; C4-C5-O6-H19 -63°; C4-C5-C7-C8 80°; C7-C8-C9-O10 -12°; hydrogen bond O6-H···O3 2.07 Å,0.001

## CC(=O)C[C@@H](O)/C=C/C(=O)O

conformer,shape,energy above the lowest (eV)
1,C1-C2-C4-C5 175°; C2-C4-C5-O6 62°; C4-C5-O6-H18 -64°; C4-C5-C7-C8 -121°; C7-C8-C9-O10 -1°; hydrogen bond O6-H···O3 2.08 Å,0.000
2,C1-C2-C4-C5 175°; C2-C4-C5-O6 62°; C4-C5-O6-H18 -64°; C4-C5-C7-C8 -121°; C7-C8-C9-O10 -179°; hydrogen bond O6-H···O3 2.09 Å,0.025
3,C1-C2-C4-C5 -157°; C2-C4-C5-O6 -61°; C4-C5-O6-H18 53°; C4-C5-C7-C8 -127°; C7-C8-C9-O10 -1°; hydrogen bond O6-H···O3 1.98 Å,0.052
4,C1-C2-C4-C5 -179°; C2-C4-C5-O6 60°; C4-C5-O6-H18 -66°; C4-C5-C7-C8 14°; C7-C8-C9-O10 0°; hydrogen bond O6-H···O3 2.10 Å,0.093
5,C1-C2-C4-C5 -166°; C2-C4-C5-O6 -60°; C4-C5-O6-H18 58°; C4-C5-C7-C8 112°; C7-C8-C9-O10 2°; hydrogen bond O6-H···O3 2.04 Å,0.100